Calculated conformers (gas phase, atoms numbered as in the SMILES, hydrogens last, ±0.004 eV)

**C#C[C@@H](C=C)C[C@@H](C=C)OC(F)(F)F**

{"conformer": "1", "shape": "C2-C3-C4-C5 -123°; C2-C3-C6-C7 58°; C3-C6-C7-C8 64°; C6-C7-C8-C9 -112°; C6-C7-O10-C11 113°", "energy_above_the_lowest_ev": 0.000}
{"conformer": "2", "shape": "C2-C3-C4-C5 3°; C2-C3-C6-C7 53°; C3-C6-C7-C8 56°; C6-C7-C8-C9 113°; C6-C7-O10-C11 119°", "energy_above_the_lowest_ev": 0.009}
{"conformer": "3", "shape": "C2-C3-C4-C5 126°; C2-C3-C6-C7 57°; C3-C6-C7-C8 64°; C6-C7-C8-C9 -113°; C6-C7-O10-C11 112°", "energy_above_the_lowest_ev": 0.023}
{"conformer": "4", "shape": "C2-C3-C4-C5 -5°; C2-C3-C6-C7 -59°; C3-C6-C7-C8 169°; C6-C7-C8-C9 -114°; C6-C7-O10-C11 148°", "energy_above_the_lowest_ev": 0.037}
{"conformer": "5", "shape": "C2-C3-C4-C5 113°; C2-C3-C6-C7 166°; C3-C6-C7-C8 174°; C6-C7-C8-C9 -117°; C6-C7-O10-C11 139°", "energy_above_the_lowest_ev": 0.050}

**C#C[C@@H](C=C)C[C@H](C=C)OC(F)(F)F**

{"conformer": "1", "shape": "C2-C3-C4-C5 4°; C2-C3-C6-C7 63°; C3-C6-C7-C8 -175°; C6-C7-C8-C9 117°; C6-C7-O10-C11 -141°", "energy_above_the_lowest_ev": 0.000}
{"conformer": "2", "shape": "C2-C3-C4-C5 124°; C2-C3-C6-C7 62°; C3-C6-C7-C8 -172°; C6-C7-C8-C9 -115°; C6-C7-O10-C11 -135°", "energy_above_the_lowest_ev": 0.047}
{"conformer": "3", "shape": "C2-C3-C4-C5 -120°; C2-C3-C6-C7 175°; C3-C6-C7-C8 -66°; C6-C7-C8-C9 118°; C6-C7-O10-C11 -111°", "energy_above_the_lowest_ev": 0.053}
{"conformer": "4", "shape": "C2-C3-C4-C5 -120°; C2-C3-C6-C7 179°; C3-C6-C7-C8 -61°; C6-C7-C8-C9 -116°; C6-C7-O10-C11 -112°", "energy_above_the_lowest_ev": 0.087}
{"conformer": "5", "shape": "C2-C3-C4-C5 124°; C2-C3-C6-C7 62°; C3-C6-C7-C8 -175°; C6-C7-C8-C9 6°; C6-C7-O10-C11 -136°", "energy_above_the_lowest_ev": 0.087}

**C#C[C@@H](C=C)C[C@@H](C=C)c1ccc(F)cc1**

{"conformer": "1", "shape": "C2-C3-C4-C5 -123°; C2-C3-C6-C7 174°; C3-C6-C7-C8 174°; C6-C7-C8-C9 129°; C6-C7-C10-C11 128°", "energy_above_the_lowest_ev": 0.000}
{"conformer": "2", "shape": "C2-C3-C4-C5 -117°; C2-C3-C6-C7 175°; C3-C6-C7-C8 177°; C6-C7-C8-C9 4°; C6-C7-C10-C11 114°", "energy_above_the_lowest_ev": 0.002}
{"conformer": "3", "shape": "C2-C3-C4-C5 3°; C2-C3-C6-C7 60°; C3-C6-C7-C8 63°; C6-C7-C8-C9 -111°; C6-C7-C10-C11 121°", "energy_above_the_lowest_ev": 0.004}
{"conformer": "4", "shape": "C2-C3-C4-C5 -124°; C2-C3-C6-C7 60°; C3-C6-C7-C8 63°; C6-C7-C8-C9 -112°; C6-C7-C10-C11 -57°", "energy_above_the_lowest_ev": 0.020}
{"conformer": "5", "shape": "C2-C3-C4-C5 3°; C2-C3-C6-C7 63°; C3-C6-C7-C8 69°; C6-C7-C8-C9 13°; C6-C7-C10-C11 95°", "energy_above_the_lowest_ev": 0.028}